Electron affinities of radicals, calculated (gas phase, 298.15 K, ±0.5 kcal/mol)

radical,anion,electron affinity (kcal/mol)
[CH2]C(=O)NCC(C)C(F)(F)F,[CH2-]C(=O)NCC(C)C(F)(F)F,41.3
CC(=O)[N]CC(C)C(F)(F)F,CC(=O)[N-]CC(C)C(F)(F)F,69.4